Computed geometry (gas phase, Å, at the energy minimum):

**CCS(=O)(=O)c1nnnc(C#N)c1/C=N/OC(C)=O, C9H9N5O4S**

Rotational constants (GHz): 0.553, 0.225, 0.172

28
CCS(=O)(=O)c1nnnc(C#N)c1/C=N/OC(C)=O C9H9N5O4S
N -3.549 1.610 1.253
N -2.575 -1.528 0.598
H 0.925 -3.516 -2.120
C -0.209 -1.340 -0.601
O 1.138 -0.754 -2.723
N -1.962 -2.603 0.179
C -2.841 0.771 0.887
H 2.594 -2.990 -2.378
N -0.785 -2.519 -0.438
H 0.630 1.286 -1.145
O 2.303 -0.724 -0.534
H -0.791 3.368 2.664
H -1.271 5.077 2.484
C -2.017 -0.315 0.425
O 0.237 3.262 0.103
O 0.455 5.375 0.652
C -0.107 4.356 0.902
C -0.771 -0.133 -0.171
C 2.216 -3.735 -0.363
C 1.786 -3.049 -1.646
H -2.066 3.784 1.543
N -0.453 2.110 0.419
H 3.039 -3.198 0.102
S 1.382 -1.341 -1.440
C -0.115 1.161 -0.367
C -1.130 4.134 1.969
H 1.390 -3.803 0.340
H 2.546 -4.745 -0.596

**CCS[C@@H](C(=O)Nc1csc(C=O)n1)c1nnno1, C9H9N5O3S2**

Rotational constants (GHz): 0.465, 0.165, 0.134

28
CCS[C@@H](C(=O)Nc1csc(C=O)n1)c1nnno1 C9H9N5O3S2
H -2.587 -1.024 -0.968
S 1.336 -2.072 3.803
N 0.931 4.253 -1.859
C -0.886 1.343 -0.801
C -2.630 -0.508 -1.924
N 1.869 3.487 -1.566
C 4.080 -1.822 3.358
S -1.015 0.244 -2.257
O 4.335 -2.526 4.306
C 0.122 2.377 -1.144
H -3.373 0.286 -1.860
N 0.675 0.246 0.745
H 1.408 0.662 0.183
C 2.705 -1.483 2.956
C -0.619 0.508 0.450
C -2.945 -1.462 -3.064
H -2.197 -2.250 -3.133
H -3.915 -1.927 -2.895
N 1.415 2.271 -1.104
N 2.443 -0.708 1.933
C 1.097 -0.563 1.798
H -2.981 -0.938 -4.017
H 4.856 -1.377 2.718
O -1.569 0.077 1.079
O -0.284 3.552 -1.591
C 0.325 -1.228 2.719
H -1.850 1.826 -0.654
H -0.746 -1.242 2.789

**CCS[C@@H](OC[P@@](C)c1n[nH]nc1Oc1nncs1)C(=O)OC, C11H16N5O4PS2**

Rotational constants (GHz): 0.269, 0.188, 0.142

39
CCS[C@@H](OC[P@@](C)c1n[nH]nc1Oc1nncs1)C(=O)OC C11H16N5O4PS2
S 1.976 0.601 -2.408
C -0.801 -0.683 -1.329
H -4.231 0.255 -2.494
P -2.197 0.539 -1.229
N -4.707 -0.375 1.529
C 3.096 -0.754 -1.957
H 2.616 4.134 1.365
O 2.531 0.470 0.926
N -4.394 0.185 0.373
H -3.314 -1.262 -2.491
N -3.744 -1.022 2.157
O 1.855 2.547 0.386
C -2.718 -0.859 1.337
H -1.118 -1.681 -1.031
S 0.741 -1.498 2.980
C 2.490 -2.139 -2.119
C -3.236 -0.178 -2.563
H 2.061 0.234 4.142
C 2.679 3.055 1.445
H 3.949 -0.623 -2.622
O -1.520 -1.459 1.613
C -3.098 -0.114 0.208
C 1.156 0.061 3.582
H 0.303 1.618 -1.135
H 2.288 2.717 2.401
C -0.640 -0.718 2.316
N 0.320 1.006 3.289
N -0.743 0.548 2.541
H 3.242 -2.900 -1.910
C 1.875 1.223 0.251
H -0.478 -0.715 -2.375
H 3.704 2.717 1.319
H 3.436 -0.587 -0.938
H 2.125 -2.288 -3.134
H -5.635 -0.321 1.907
H -2.805 0.094 -3.527
H 1.663 -2.277 -1.427
O 0.290 -0.349 -0.485
C 0.984 0.798 -0.897